## Computed electron affinities of radicals (gas phase, 298.15 K, from a machine-learned potential, ±1.8 kJ/mol)

radical	anion	electron affinity (kJ/mol)
Cc1ccc(C=N[NH])cc1	Cc1ccc(C=N[NH-])cc1	160.2
N#CCC=N[NH]	N#CCC=N[NH-]	185.9
N#C[CH]C=NN	N#C[CH-]C=NN	196.0